**Conformers (calculated, isolated molecules, atoms numbered as in the SMILES, hydrogens last, ±0.4 kJ/mol)**

O=C1C[C@H](Cl)CO1:

conformer	shape	ΔE (kJ/mol)
1	differs in other angles	0.00
2	differs in other angles	0.58

O=C(Nc1cccnc1)Nc1cnoc1:

conformer	shape	ΔE (kJ/mol)
1	O1-C2-N3-C4 1°; C2-N3-C4-C5 -5°; O1-C2-N10-C11 -166°; C2-N10-C11-C12 74°	0.00
2	O1-C2-N3-C4 -179°; C2-N3-C4-C5 -57°; O1-C2-N10-C11 2°; C2-N10-C11-C12 176°	0.00
3	O1-C2-N3-C4 0°; C2-N3-C4-C5 -179°; O1-C2-N10-C11 0°; C2-N10-C11-C12 179°	3.77
4	O1-C2-N3-C4 178°; C2-N3-C4-C5 59°; O1-C2-N10-C11 -2°; C2-N10-C11-C12 16°	5.47
5	O1-C2-N3-C4 0°; C2-N3-C4-C5 179°; O1-C2-N10-C11 0°; C2-N10-C11-C12 -1°	9.54

N[C@H]1CCC[C@H]1ON=O:

conformer	shape	ΔE (kJ/mol)
1	H10-N1-C2-C3 -60°; C5-C6-O7-N8 -146°; C6-O7-N8-O9 -177°	0.00
2	H10-N1-C2-C3 -170°; C5-C6-O7-N8 -129°; C6-O7-N8-O9 -178°	1.13
3	H10-N1-C2-C3 172°; C5-C6-O7-N8 -160°; C6-O7-N8-O9 -175°	4.60
4	H10-N1-C2-C3 -51°; C5-C6-O7-N8 -132°; C6-O7-N8-O9 -178°	5.00
5	H10-N1-C2-C3 -177°; C5-C6-O7-N8 62°; C6-O7-N8-O9 -178°	12.07

CS[C@H]1COC(=O)[C@H]1CN:

conformer	shape	ΔE (kJ/mol)
1	C1-S2-C3-C4 -53°; C6-C8-C9-N10 -177°; C8-C9-N10-H20 -80°	0.00
2	C1-S2-C3-C4 -54°; C6-C8-C9-N10 -72°; C8-C9-N10-H20 -177°	0.80
3	C1-S2-C3-C4 74°; C6-C8-C9-N10 -178°; C8-C9-N10-H20 -79°	2.74
4	C1-S2-C3-C4 72°; C6-C8-C9-N10 -72°; C8-C9-N10-H20 -178°	3.22
5	C1-S2-C3-C4 -54°; C6-C8-C9-N10 -178°; C8-C9-N10-H20 -64°	4.59